**Geometry of Cc1ccc(C[C@@H](CO)CC#N)cc1, C12H15NO (calculated, gas phase, Å, at the energy minimum)**

Rotational constants (GHz): 1.396, 0.359, 0.314

29
C12H15NO
C -0.7645 0.3539 0.0008
H -1.5550 0.0887 -4.7572
H 2.6821 -1.2781 1.2450
C -1.4538 -0.4451 -2.1781
H 0.7154 -1.2042 3.5626
H -1.4978 -1.6229 -0.3841
C -1.1541 0.7815 -2.7631
C -1.3788 1.0233 -4.2287
H -1.0344 -0.7788 1.7890
C 0.9903 -0.0468 1.7757
C -0.6555 1.7955 -1.9424
C 0.9648 -2.4568 1.1954
H -1.8417 -1.2473 -2.7924
H 1.5145 0.8707 1.4972
H 2.7295 -0.5717 4.4231
H 0.7187 0.5516 3.8145
C -0.5007 0.1165 1.4625
O 2.5889 -0.3025 3.5149
C -1.2626 -0.6578 -0.8151
C 1.6357 -1.1773 0.9637
H -0.8859 0.9528 2.0495
N 0.3970 -3.4430 1.4023
H -0.4180 2.7600 -2.3734
C -0.4649 1.5860 -0.5839
H -0.5181 1.5142 -4.6814
C 1.1913 -0.2652 3.2618
H -0.0796 2.3901 0.0315
H 1.5815 -0.9543 -0.1013
H -2.2442 1.6672 -4.3882